## Effects of one substituent (computed, isolated molecules, 298.15 K, ±0.6 kcal/mol)

### Bond dissociation enthalpy

substituent	molecule	product	bond dissociation enthalpy (kcal/mol)
mercapto	NN1CCOC(S)C1	NN1CCO[C](S)C1 + [H]	93.9
dimethylamino	CN(C)C1CN(N)CCO1	CN(C)[C]1CN(N)CCO1 + [H]	94.2
aminomethyl	NCC1CN(N)CCO1	NC[C]1CN(N)CCO1 + [H]	96.3
acetoxy	CC(=O)OC1CN(N)CCO1	CC(=O)O[C]1CN(N)CCO1 + [H]	98.6
fluoro	NN1CCOC(F)C1	NN1CCO[C](F)C1 + [H]	99.0

substituent	molecule	product	bond dissociation enthalpy (kcal/mol)
vinyl	C=Cc1ccc(-c2ccc(N)cc2)cc1	C=Cc1[c]cc(-c2ccc(N)cc2)cc1 + [H]	112.0
2-thienyl	Nc1ccc(-c2ccc(-c3cccs3)cc2)cc1	Nc1ccc(-c2c[c]c(-c3cccs3)cc2)cc1 + [H]	112.4
2-furyl	Nc1ccc(-c2ccc(-c3ccco3)cc2)cc1	Nc1ccc(-c2c[c]c(-c3ccco3)cc2)cc1 + [H]	112.6
methylthio	CSc1ccc(-c2ccc(N)cc2)cc1	CSc1[c]cc(-c2ccc(N)cc2)cc1 + [H]	113.1
trifluoromethoxy	Nc1ccc(-c2ccc(OC(F)(F)F)cc2)cc1	Nc1ccc(-c2c[c]c(OC(F)(F)F)cc2)cc1 + [H]	114.3

### Deprotonation enthalpy

substituent	molecule	product	deprotonation enthalpy (kcal/mol)
methoxycarbonyl	COC(=O)OC(=O)CC(=O)O	COC(=O)OC(=O)[CH-]C(=O)O	323.8
4-pyridyl	O=C(O)CC(=O)Oc1ccncc1	O=C(O)[CH-]C(=O)Oc1ccncc1	324.2
4-fluorophenyl	O=C(O)CC(=O)Oc1ccc(F)cc1	O=C(O)[CH-]C(=O)Oc1ccc(F)cc1	327.8
trimethylsilyl	C[Si](C)(C)OC(=O)CC(=O)O	C[Si](C)(C)OC(=O)[CH-]C(=O)O	331.5
4-aminophenyl	Nc1ccc(OC(=O)CC(=O)O)cc1	Nc1ccc(OC(=O)[CH-]C(=O)O)cc1	331.8